Tautomers (calculated, isolated molecules, 298.15 K, machine-learned potential, ±1.5 kJ/mol):

tautomer A: tautomer B; ΔH (A to B) (kJ/mol); ΔG (A to B) (kJ/mol); B at equilibrium (%)
N#CCC#CC=[N+]([O-])O: N#CCC#CC[N+](=O)[O-]; -27; -28; >99
N=C(O)CC#CCBr: NC(=O)CC#CCBr; -52; -53; >99
NC(O)=CC#CCBr: NC(=O)CC#CCBr; -65; -66; >99
NC(O)=CC#CCCl: NC(=O)CC#CCCl; -65; -66; >99
N=C(O)CC#CCCl: NC(=O)CC#CCCl; -52; -53; >99